Bond strengths, calculated (gas phase, 298.15 K, ±0.02 eV):

NCC1CCCCC1CN:

{"bond": "C-H", "radicals_formed": "NCC1C[CH]CCC1CN + hydrogen atom ([H])", "bond_dissociation_enthalpy_ev": 4.291}
{"bond": "C-H", "radicals_formed": "NCC1[CH]CCCC1CN + hydrogen atom ([H])", "bond_dissociation_enthalpy_ev": 4.278}
{"bond": "N-H", "radicals_formed": "[NH]CC1CCCCC1CN + hydrogen atom ([H])", "bond_dissociation_enthalpy_ev": 4.262}
{"bond": "C-H", "radicals_formed": "NC[C]1CCCCC1CN + hydrogen atom ([H])", "bond_dissociation_enthalpy_ev": 4.229}
{"bond": "C-H", "radicals_formed": "N[CH]C1CCCCC1CN + hydrogen atom ([H])", "bond_dissociation_enthalpy_ev": 3.997}
{"bond": "C-N", "radicals_formed": "amino radical ([NH2]) + [CH2]C1CCCCC1CN", "bond_dissociation_enthalpy_ev": 3.715}
{"bond": "C-C", "radicals_formed": "[CH2]N + NCC1[CH]CCCC1", "bond_dissociation_enthalpy_ev": 3.491}

O=CN(CCCO)CCC(=O)O:

{"bond": "O-H", "radicals_formed": "[O]C(=O)CCN(C=O)CCCO + hydrogen atom ([H])", "bond_dissociation_enthalpy_ev": 4.797}
{"bond": "C-O", "radicals_formed": "O=[C]CCN(C=O)CCCO + hydroxyl radical ([OH])", "bond_dissociation_enthalpy_ev": 4.789}
{"bond": "O-H", "radicals_formed": "[O]CCCN(C=O)CCC(=O)O + hydrogen atom ([H])", "bond_dissociation_enthalpy_ev": 4.640}
{"bond": "C-H", "radicals_formed": "O=CN(C[CH]CO)CCC(=O)O + hydrogen atom ([H])", "bond_dissociation_enthalpy_ev": 4.343}
{"bond": "C-N", "radicals_formed": "O=C[N]CCC(=O)O + [CH2]CCO", "bond_dissociation_enthalpy_ev": 4.215}
{"bond": "C-H", "radicals_formed": "O=CN(CC[CH]O)CCC(=O)O + hydrogen atom ([H])", "bond_dissociation_enthalpy_ev": 4.187}
{"bond": "C-O", "radicals_formed": "[CH2]CCN(C=O)CCC(=O)O + hydroxyl radical ([OH])", "bond_dissociation_enthalpy_ev": 4.179}
{"bond": "C-H", "radicals_formed": "O=CN(C[CH]C(=O)O)CCCO + hydrogen atom ([H])", "bond_dissociation_enthalpy_ev": 4.107}
{"bond": "C-N", "radicals_formed": "formyl radical ([CH]=O) + O=C(O)CC[N]CCCO", "bond_dissociation_enthalpy_ev": 4.101}
{"bond": "C-H", "radicals_formed": "O=[C]N(CCCO)CCC(=O)O + hydrogen atom ([H])", "bond_dissociation_enthalpy_ev": 4.101}
{"bond": "C-H", "radicals_formed": "O=CN([CH]CC(=O)O)CCCO + hydrogen atom ([H])", "bond_dissociation_enthalpy_ev": 4.092}
{"bond": "C-H", "radicals_formed": "O=CN([CH]CCO)CCC(=O)O + hydrogen atom ([H])", "bond_dissociation_enthalpy_ev": 4.067}
{"bond": "C-N", "radicals_formed": "O=C[N]CCCO + [CH2]CC(=O)O", "bond_dissociation_enthalpy_ev": 4.050}
{"bond": "C-C", "radicals_formed": "[CH2]CN(C=O)CCCO + O=[C]O", "bond_dissociation_enthalpy_ev": 3.988}
{"bond": "C-C", "radicals_formed": "[CH2]CN(C=O)CCC(=O)O + [CH2]O", "bond_dissociation_enthalpy_ev": 3.848}
{"bond": "C-C", "radicals_formed": "[CH2]N(C=O)CCC(=O)O + [CH2]CO", "bond_dissociation_enthalpy_ev": 3.709}
{"bond": "C-C", "radicals_formed": "[CH2]N(C=O)CCCO + [CH2]C(=O)O", "bond_dissociation_enthalpy_ev": 3.387}

NCC1CCCS1:

{"bond": "N-H", "radicals_formed": "[NH]CC1CCCS1 + hydrogen atom ([H])", "bond_dissociation_enthalpy_ev": 4.349}
{"bond": "C-H", "radicals_formed": "NCC1[CH]CCS1 + hydrogen atom ([H])", "bond_dissociation_enthalpy_ev": 4.277}
{"bond": "C-H", "radicals_formed": "NCC1C[CH]CS1 + hydrogen atom ([H])", "bond_dissociation_enthalpy_ev": 4.252}
{"bond": "C-H", "radicals_formed": "NCC1CC[CH]S1 + hydrogen atom ([H])", "bond_dissociation_enthalpy_ev": 3.984}
{"bond": "C-H", "radicals_formed": "N[CH]C1CCCS1 + hydrogen atom ([H])", "bond_dissociation_enthalpy_ev": 3.965}
{"bond": "C-H", "radicals_formed": "NC[C]1CCCS1 + hydrogen atom ([H])", "bond_dissociation_enthalpy_ev": 3.964}
{"bond": "C-N", "radicals_formed": "amino radical ([NH2]) + [CH2]C1CCCS1", "bond_dissociation_enthalpy_ev": 3.717}
{"bond": "C-C", "radicals_formed": "[CH2]N + [CH]1CCCS1", "bond_dissociation_enthalpy_ev": 3.251}